## Conformers (calculated, gas phase, atoms numbered as in the SMILES, hydrogens last, machine-learned potential, ±0.1 kcal/mol)

### CC[C@@H]1CC[C@@H](Br)[C@H](CCCC2CC2)C[C@@H]1S(C)(=O)=O

conformer: shape | energy above the lowest (kcal/mol)
1: C1-C2-C3-C4 -48°; C6-C8-C9-C10 170°; C8-C9-C10-C11 -54°; C9-C10-C11-C12 -56°; C10-C11-C12-C13 -78° | 0.00
2: C1-C2-C3-C4 -57°; C6-C8-C9-C10 -67°; C8-C9-C10-C11 175°; C9-C10-C11-C12 -67°; C10-C11-C12-C13 164° | 0.82
3: C1-C2-C3-C4 -68°; C6-C8-C9-C10 62°; C8-C9-C10-C11 177°; C9-C10-C11-C12 -179°; C10-C11-C12-C13 153° | 1.41
4: C1-C2-C3-C4 -130°; C6-C8-C9-C10 -71°; C8-C9-C10-C11 180°; C9-C10-C11-C12 -180°; C10-C11-C12-C13 -82° | 1.86
5: C1-C2-C3-C4 -67°; C6-C8-C9-C10 -70°; C8-C9-C10-C11 175°; C9-C10-C11-C12 65°; C10-C11-C12-C13 -91° | 1.88

### COC(=O)[C@@H](O)C(=O)CO

1: C1-O2-C3-O4 -1°; O2-C3-C5-O6 173°; C3-C5-O6-H15 4°; C3-C5-C7-O8 80°; C5-C7-C9-O10 176°; hydrogen bond O6-H···O4 2.02 Å; hydrogen bond O10-H···O8 2.04 Å | 0.00
2: C1-O2-C3-O4 -1°; O2-C3-C5-O6 176°; C3-C5-O6-H15 1°; C3-C5-C7-O8 84°; C5-C7-C9-O10 174°; hydrogen bond O6-H···O4 2.02 Å; hydrogen bond O10-H···O8 2.04 Å | 0.01
3: C1-O2-C3-O4 -1°; O2-C3-C5-O6 -22°; C3-C5-O6-H15 103°; C3-C5-C7-O8 -112°; C5-C7-C9-O10 -175°; hydrogen bond O6-H···O8 2.06 Å; hydrogen bond O10-H···O8 2.09 Å | 0.87
4: C1-O2-C3-O4 -1°; O2-C3-C5-O6 163°; C3-C5-O6-H15 46°; C3-C5-C7-O8 -86°; C5-C7-C9-O10 -174°; hydrogen bond O10-H···O8 2.07 Å | 1.36
5: C1-O2-C3-O4 -5°; O2-C3-C5-O6 165°; C3-C5-O6-H15 17°; C3-C5-C7-O8 5°; C5-C7-C9-O10 -16°; hydrogen bond O6-H···O4 2.07 Å; hydrogen bond O10-H···O6 2.11 Å | 1.42

### O=C(Oc1nnsn1)n1ncc2c1CCCCCC2

1: O1-C2-O3-C4 2°; C2-O3-C4-N5 85°; O1-C2-N9-N10 174° | 0.00
2: O1-C2-O3-C4 -5°; C2-O3-C4-N5 -79°; O1-C2-N9-N10 178° | 0.31
3: O1-C2-O3-C4 4°; C2-O3-C4-N5 81°; O1-C2-N9-N10 179° | 0.32
4: O1-C2-O3-C4 -3°; C2-O3-C4-N5 96°; O1-C2-N9-N10 169° | 1.70

### CC(C)(C)CSSCO

1: C1-C2-C5-S6 179°; C2-C5-S6-S7 -93°; C5-S6-S7-C8 -96°; S6-S7-C8-O9 58°; S7-C8-O9-H23 -67° | 0.00
2: C1-C2-C5-S6 180°; C2-C5-S6-S7 -178°; C5-S6-S7-C8 85°; S6-S7-C8-O9 60°; S7-C8-O9-H23 -56° | 0.46
3: C1-C2-C5-S6 -57°; C2-C5-S6-S7 -125°; C5-S6-S7-C8 87°; S6-S7-C8-O9 58°; S7-C8-O9-H23 -54° | 0.74
4: C1-C2-C5-S6 -61°; C2-C5-S6-S7 178°; C5-S6-S7-C8 88°; S6-S7-C8-O9 67°; S7-C8-O9-H23 50° | 1.67
5: C1-C2-C5-S6 -61°; C2-C5-S6-S7 93°; C5-S6-S7-C8 87°; S6-S7-C8-O9 -73°; S7-C8-O9-H23 163° | 2.26

### C=C(CO/C=C/c1ccc(F)cc1)C(=O)OC

1: C1-C2-C3-O4 0°; C2-C3-O4-C5 178°; C3-O4-C5-C6 1°; C5-C6-C7-C8 -156°; C1-C2-C14-O15 -179° | 0.00
2: C1-C2-C3-O4 -1°; C2-C3-O4-C5 -178°; C3-O4-C5-C6 -2°; C5-C6-C7-C8 155°; C1-C2-C14-O15 0° | 0.55
3: C1-C2-C3-O4 106°; C2-C3-O4-C5 177°; C3-O4-C5-C6 0°; C5-C6-C7-C8 156°; C1-C2-C14-O15 165° | 1.50
4: C1-C2-C3-O4 -111°; C2-C3-O4-C5 -177°; C3-O4-C5-C6 0°; C5-C6-C7-C8 -156°; C1-C2-C14-O15 12° | 1.54
5: C1-C2-C3-O4 -1°; C2-C3-O4-C5 177°; C3-O4-C5-C6 159°; C5-C6-C7-C8 -23°; C1-C2-C14-O15 -178° | 1.75

### C=C[C@@H](CF)S/C=C/CCl

1: C1-C2-C3-C4 -6°; C2-C3-C4-F5 -62°; C2-C3-S6-C7 -60°; C3-S6-C7-C8 -150°; C7-C8-C9-Cl10 112° | 0.00
2: C1-C2-C3-C4 125°; C2-C3-C4-F5 59°; C2-C3-S6-C7 67°; C3-S6-C7-C8 148°; C7-C8-C9-Cl10 117° | 0.40
3: C1-C2-C3-C4 124°; C2-C3-C4-F5 -66°; C2-C3-S6-C7 170°; C3-S6-C7-C8 147°; C7-C8-C9-Cl10 118° | 0.57
4: C1-C2-C3-C4 -2°; C2-C3-C4-F5 -66°; C2-C3-S6-C7 160°; C3-S6-C7-C8 146°; C7-C8-C9-Cl10 118° | 0.57